Calculated positions (Å), molecules relaxed and distorted. Atoms in the order of the SMILES, hydrogens last

C=CC[C@H]1C=C[C@@H](O)C=C1:

Relaxed:
atom x y z
C1 0.046 -1.435 3.090
C2 -0.604 -0.404 2.555
C3 -0.019 0.545 1.558
C4 -0.734 0.490 0.190
C5 -0.261 1.605 -0.691
C6 0.239 1.429 -1.915
C7 0.408 0.087 -2.556
O8 1.771 -0.112 -2.951
C9 -0.055 -1.030 -1.674
C10 -0.558 -0.850 -0.452
H11 -0.431 -2.092 3.804
H12 1.073 -1.647 2.826
H13 -1.637 -0.226 2.839
H14 1.041 0.331 1.413
H15 -0.098 1.566 1.941
H16 -1.803 0.642 0.389
H17 -0.335 2.607 -0.284
H18 0.574 2.279 -2.497
H19 -0.136 0.061 -3.503
H20 2.297 -0.103 -2.146
H21 0.066 -2.029 -2.075
H22 -0.847 -1.711 0.139

1.033 eV higher:
atom x y z
C1 0.027 -1.406 3.106
C2 -0.638 -0.425 2.545
C3 -0.073 0.521 1.567
C4 -0.778 0.499 0.188
C5 -0.271 1.613 -0.691
C6 0.233 1.378 -1.840
C7 0.394 0.090 -2.535
O8 1.757 -0.113 -2.889
C9 -0.090 -0.979 -1.699
C10 -0.617 -0.874 -0.453
H11 -0.455 -2.100 3.817
H12 1.042 -1.708 2.839
H13 -1.655 -0.240 2.901
H14 1.030 0.263 1.387
H15 -0.155 1.513 1.934
H16 -1.755 0.609 0.370
H17 -0.304 2.559 -0.355
H18 0.567 2.318 -2.496
H19 -0.026 0.039 -3.549
H20 2.303 -0.098 -2.134
H21 0.018 -2.028 -2.064
H22 -0.868 -1.679 0.184

COCCN(C)C(=O)C[Si](C)(C)C:

Relaxed:
atom x y z
C1 1.945 1.282 -2.719
O2 1.102 0.159 -2.593
C3 -0.257 0.513 -2.756
C4 -1.111 -0.699 -2.457
N5 -0.958 -1.150 -1.084
C6 -0.040 -2.250 -0.864
C7 -1.630 -0.455 -0.126
O8 -2.349 0.492 -0.436
C9 -1.428 -0.809 1.322
Si10 -0.062 0.255 2.091
C11 1.547 -0.002 1.174
C12 0.129 -0.261 3.876
C13 -0.578 2.039 1.975
H14 1.716 2.030 -1.954
H15 1.840 1.746 -3.705
H16 2.968 0.939 -2.592
H17 -0.525 1.323 -2.071
H18 -0.439 0.853 -3.784
H19 -0.826 -1.521 -3.113
H20 -2.154 -0.444 -2.634
H21 -0.446 -3.176 -1.280
H22 0.141 -2.397 0.193
H23 0.911 -2.033 -1.346
H24 -2.356 -0.545 1.830
H25 -1.237 -1.866 1.497
H26 1.428 0.161 0.101
H27 1.938 -1.011 1.316
H28 2.301 0.697 1.540
H29 0.897 0.333 4.372
H30 -0.803 -0.125 4.425
H31 0.416 -1.310 3.958
H32 -0.784 2.314 0.939
H33 -1.491 2.219 2.544
H34 0.200 2.699 2.364

0.485 eV higher:
atom x y z
C1 1.926 1.279 -2.739
O2 1.138 0.175 -2.634
C3 -0.250 0.473 -2.762
C4 -1.090 -0.712 -2.434
N5 -1.002 -1.147 -1.082
C6 -0.036 -2.228 -0.896
C7 -1.612 -0.426 -0.127
O8 -2.325 0.518 -0.454
C9 -1.448 -0.812 1.285
Si10 -0.075 0.257 2.148
C11 1.559 0.018 1.193
C12 0.163 -0.255 3.887
C13 -0.564 2.075 1.983
H14 1.728 2.019 -1.955
H15 1.857 1.718 -3.704
H16 2.995 0.937 -2.606
H17 -0.493 1.310 -2.081
H18 -0.424 0.879 -3.761
H19 -0.847 -1.520 -3.122
H20 -2.137 -0.415 -2.646
H21 -0.452 -3.174 -1.287
H22 0.116 -2.369 0.211
H23 0.915 -2.012 -1.366
H24 -2.335 -0.619 1.840
H25 -1.232 -1.878 1.473
H26 1.431 0.186 0.103
H27 1.926 -1.005 1.357
H28 2.345 0.698 1.533
H29 0.883 0.330 4.388
H30 -0.786 -0.098 4.404
H31 0.453 -1.303 3.949
H32 -0.767 2.328 0.916
H33 -1.506 2.227 2.544
H34 0.202 2.684 2.358

C=C[C@@H](COC)C[C@H](C)C=C:

Relaxed:
atom x y z
C1 -1.043 -1.582 -2.030
C2 -0.177 -1.433 -1.028
C3 -0.432 -0.602 0.195
C4 -0.395 -1.465 1.447
O5 0.902 -1.997 1.608
C6 0.976 -2.837 2.735
C7 0.568 0.553 0.302
C8 0.430 1.599 -0.807
C9 1.566 2.615 -0.710
C10 -0.894 2.295 -0.728
C11 -1.824 2.281 -1.682
H12 -2.007 -1.088 -2.014
H13 -0.813 -2.198 -2.888
H14 0.784 -1.936 -1.067
H15 -1.442 -0.189 0.125
H16 -0.660 -0.860 2.325
H17 -1.125 -2.280 1.363
H18 1.998 -3.200 2.805
H19 0.296 -3.689 2.638
H20 0.723 -2.293 3.650
H21 0.441 1.046 1.272
H22 1.581 0.145 0.291
H23 0.492 1.090 -1.772
H24 1.523 3.149 0.242
H25 2.535 2.118 -0.771
H26 1.505 3.351 -1.511
H27 -1.082 2.852 0.187
H28 -2.757 2.816 -1.570
H29 -1.669 1.736 -2.605

7.797 eV higher:
atom x y z
C1 -0.939 -1.512 -2.180
C2 -0.225 -1.316 -1.027
C3 -0.422 -0.588 0.390
C4 -0.510 -1.674 1.465
O5 0.909 -2.093 1.531
C6 0.999 -2.852 2.777
C7 0.595 0.485 0.425
C8 0.280 1.624 -0.822
C9 1.458 2.472 -0.713
C10 -0.796 2.203 -0.742
C11 -1.826 2.283 -1.639
H12 -2.001 -0.993 -2.163
H13 -0.828 -2.198 -2.953
H14 0.832 -1.874 -1.049
H15 -1.304 -0.233 0.075
H16 -0.578 -0.803 2.407
H17 -1.343 -2.234 1.392
H18 2.018 -3.097 2.686
H19 0.387 -3.544 2.755
H20 0.659 -2.244 3.718
H21 0.367 0.954 1.410
H22 1.483 0.122 0.339
H23 0.337 1.148 -1.832
H24 1.413 3.125 0.241
H25 2.573 2.236 -0.733
H26 1.603 3.345 -1.603
H27 -1.155 2.787 0.271
H28 -2.738 2.762 -1.521
H29 -1.630 1.690 -2.750